Heats of reaction, calculated (gas phase, 298.15 K, from a machine-learned potential, ±3 kJ/mol)

reaction: ΔH (kJ/mol)
- CN(C)N1CCC(O)CC1=O + chlorine (ClCl) → CN(C)N1CC(Cl)C(O)CC1=O + hydrogen chloride (Cl): -126
- CN(C)N1CCC(O)CC1=O + chlorine (ClCl) → CN(C)N1CCC(O)(Cl)CC1=O + hydrogen chloride (Cl): -146
- CN(C)N1CCC(O)CC1=O → CN(C)N1CC=CCC1=O + water (O): 41
- CN(C)N1CCC(O)CC1=O → CN(C)N1CCC(=O)CC1=O + hydrogen ([H][H]): 68
- CN(C)N1CCC(O)CC1=O → CN(C)N1CCC=CC1=O + water (O): 39
- CN(C)N1CCC(S(C)(=O)=O)CC1=O + chlorine (ClCl) → CN(C)N1C(=O)CC(S(C)(=O)=O)CC1Cl + hydrogen chloride (Cl): -136
- CN(C)N1CCC(S(C)(=O)=O)CC1=O + chlorine (ClCl) → CN(C)N1CC(Cl)C(S(C)(=O)=O)CC1=O + hydrogen chloride (Cl): -116
- CN(C)N1CCC(S)CC1=O + chlorine (ClCl) → CN(CCl)N1CCC(S)CC1=O + hydrogen chloride (Cl): -126
- CN(C)N1CCC(S)CC1=O + chlorine (ClCl) → CN(C)N1CC(Cl)C(S)CC1=O + hydrogen chloride (Cl): -125